Molecules relaxed and distorted, calculated positions (Å). Atoms in the order of the SMILES, hydrogens last

COC([SiH3])(CCC(C)=O)OC:

5.4 kcal/mol higher:
atom x y z
C1 1.303 2.908 0.243
O2 0.711 1.898 1.077
C3 0.127 0.784 0.387
Si4 -0.406 -0.300 1.910
C5 1.019 0.128 -0.567
C6 0.447 -1.094 -1.289
C7 0.592 -2.402 -0.549
C8 -0.182 -3.566 -1.077
O9 1.393 -2.509 0.377
O10 -0.971 1.238 -0.382
C11 -2.025 1.867 0.291
H12 1.435 3.773 0.827
H13 2.251 2.588 -0.200
H14 0.588 3.155 -0.576
H15 -1.250 -1.447 1.446
H16 0.834 -0.757 2.608
H17 -1.164 0.543 2.840
H18 1.299 0.851 -1.344
H19 1.941 -0.192 -0.105
H20 -0.607 -0.915 -1.511
H21 0.925 -1.254 -2.273
H22 -1.238 -3.386 -0.820
H23 0.108 -4.470 -0.604
H24 -0.126 -3.615 -2.180
H25 -2.687 2.327 -0.435
H26 -1.671 2.630 0.990
H27 -2.616 1.184 0.897

Relaxed:
atom x y z
C1 1.272 2.896 0.226
O2 0.719 1.890 1.063
C3 0.100 0.796 0.402
Si4 -0.389 -0.295 1.908
C5 1.047 0.128 -0.590
C6 0.448 -1.081 -1.296
C7 0.618 -2.391 -0.558
C8 -0.194 -3.550 -1.072
O9 1.368 -2.505 0.387
O10 -0.988 1.236 -0.395
C11 -2.042 1.865 0.312
H12 1.432 3.764 0.860
H13 2.227 2.585 -0.198
H14 0.585 3.157 -0.580
H15 -1.236 -1.421 1.457
H16 0.827 -0.789 2.566
H17 -1.171 0.528 2.849
H18 1.303 0.875 -1.344
H19 1.959 -0.162 -0.069
H20 -0.611 -0.923 -1.511
H21 0.928 -1.226 -2.269
H22 -1.244 -3.374 -0.829
H23 0.135 -4.474 -0.607
H24 -0.121 -3.622 -2.156
H25 -2.692 2.309 -0.437
H26 -1.665 2.642 0.977
H27 -2.617 1.144 0.897

OC(O)(CBr)c1cccs1:

Relaxed:
atom x y z
O1 1.074 1.823 0.240
C2 -0.144 1.133 0.283
O3 -0.873 1.431 1.437
C4 -0.898 1.514 -0.985
Br5 -1.435 3.382 -0.967
C6 0.075 -0.356 0.278
C7 1.089 -1.035 -0.340
C8 0.958 -2.444 -0.212
C9 -0.159 -2.795 0.493
S10 -1.045 -1.428 1.014
H11 1.550 1.600 1.046
H12 -1.173 2.345 1.356
H13 -1.811 0.935 -1.066
H14 -0.268 1.374 -1.856
H15 1.895 -0.536 -0.857
H16 1.659 -3.159 -0.614
H17 -0.495 -3.785 0.752

4.9 kcal/mol higher:
atom x y z
O1 1.074 1.823 0.240
C2 -0.144 1.133 0.283
O3 -0.898 1.505 1.431
C4 -0.898 1.514 -0.985
Br5 -1.435 3.382 -0.967
C6 0.075 -0.356 0.278
C7 1.089 -1.035 -0.340
C8 0.958 -2.444 -0.212
C9 -0.159 -2.795 0.493
S10 -1.045 -1.428 1.014
H11 1.550 1.600 1.046
H12 -1.173 2.345 1.356
H13 -1.811 0.935 -1.066
H14 -0.268 1.374 -1.856
H15 1.895 -0.536 -0.857
H16 1.659 -3.159 -0.614
H17 -0.495 -3.785 0.752

CC(C)[C@@H]1CC[C@@H]1Br:

2.8 kcal/mol higher:
atom x y z
C1 -1.097 -1.891 0.195
C2 -0.960 -0.421 -0.210
C3 -1.427 -0.256 -1.655
C4 0.448 0.035 -0.056
C5 1.109 0.091 1.341
C6 1.887 1.322 0.918
C7 0.863 1.516 -0.232
Br8 -0.575 2.791 0.315
H9 -0.475 -2.534 -0.430
H10 -0.793 -2.067 1.249
H11 -2.111 -2.254 0.104
H12 -1.578 0.168 0.459
H13 -2.454 -0.546 -1.812
H14 -0.773 -0.835 -2.305
H15 -1.370 0.785 -1.952
H16 1.076 -0.542 -0.716
H17 0.372 0.332 2.133
H18 1.669 -0.776 1.714
H19 2.852 1.090 0.538
H20 2.005 2.152 1.617
H21 1.183 1.848 -1.201

Relaxed:
atom x y z
C1 -1.078 -1.903 0.204
C2 -0.964 -0.442 -0.213
C3 -1.418 -0.244 -1.654
C4 0.461 0.035 -0.033
C5 1.102 0.086 1.372
C6 1.887 1.335 0.913
C7 0.861 1.518 -0.218
Br8 -0.534 2.779 0.302
H9 -0.449 -2.535 -0.428
H10 -0.768 -2.047 1.238
H11 -2.105 -2.255 0.109
H12 -1.604 0.157 0.440
H13 -2.446 -0.578 -1.788
H14 -0.787 -0.819 -2.335
H15 -1.365 0.806 -1.942
H16 1.114 -0.537 -0.702
H17 0.360 0.340 2.128
H18 1.674 -0.779 1.699
H19 2.856 1.066 0.492
H20 2.009 2.158 1.610
H21 1.194 1.856 -1.193

Clc1ccc(/C=C\C=C\Br)cc1:

130.1 kcal/mol higher:
atom x y z
Cl1 3.207 -1.041 -3.617
C2 1.852 -0.932 -2.301
C3 1.559 -1.935 -1.477
C4 0.629 -2.015 -0.480
C5 -0.268 -0.980 -0.283
C6 -1.256 -0.848 0.738
C7 -1.547 0.210 1.576
C8 -0.744 1.587 1.580
C9 -1.242 2.468 2.465
Br10 -0.381 4.038 2.421
C11 0.243 0.295 -1.033
C12 1.142 0.279 -2.049
H13 2.252 -2.821 -1.646
H14 0.401 -2.916 0.175
H15 -1.653 -1.525 1.078
H16 -2.400 -0.066 2.340
H17 0.168 1.650 1.280
H18 -2.058 2.449 2.887
H19 -0.652 1.206 -1.105
H20 1.274 1.055 -2.872

Relaxed:
atom x y z
Cl1 3.068 -1.044 -3.429
C2 1.830 -0.962 -2.224
C3 1.587 -2.066 -1.416
C4 0.588 -1.992 -0.455
C5 -0.160 -0.825 -0.274
C6 -1.205 -0.796 0.759
C7 -1.523 0.234 1.565
C8 -0.825 1.505 1.644
C9 -1.280 2.506 2.404
Br10 -0.372 4.141 2.562
C11 0.091 0.260 -1.119
C12 1.082 0.199 -2.090
H13 2.171 -2.965 -1.542
H14 0.395 -2.850 0.174
H15 -1.759 -1.719 0.889
H16 -2.346 0.098 2.257
H17 0.100 1.631 1.098
H18 -2.191 2.460 2.981
H19 -0.514 1.152 -1.039
H20 1.267 1.037 -2.745

CN(/C=C/CC#N)CCCl:

11.0 kcal/mol higher:
atom x y z
C1 -1.065 1.357 1.056
N2 -0.808 0.701 -0.168
C3 -0.328 -0.624 -0.067
C4 -0.226 -1.367 1.040
C5 0.195 -2.763 0.958
C6 0.642 -3.237 -0.294
N7 1.008 -3.613 -1.357
C8 -0.302 1.475 -1.287
C9 1.131 1.995 -1.020
Cl10 1.677 2.964 -2.417
H11 -0.214 1.419 1.735
H12 -1.880 0.791 1.615
H13 -1.490 2.329 0.834
H14 -0.035 -1.002 -1.081
H15 -0.506 -0.960 1.958
H16 1.023 -2.955 1.720
H17 -0.622 -3.468 1.300
H18 -0.293 0.896 -2.161
H19 -0.941 2.396 -1.394
H20 1.205 2.569 -0.149
H21 1.815 1.139 -0.928

Relaxed:
atom x y z
C1 -1.092 1.361 1.069
N2 -0.789 0.683 -0.169
C3 -0.324 -0.612 -0.094
C4 -0.241 -1.368 1.011
C5 0.184 -2.814 0.998
C6 0.649 -3.262 -0.314
N7 1.010 -3.587 -1.362
C8 -0.280 1.495 -1.256
C9 1.143 1.974 -1.011
Cl10 1.691 2.976 -2.380
H11 -0.218 1.461 1.725
H12 -1.858 0.807 1.610
H13 -1.479 2.352 0.844
H14 -0.038 -1.029 -1.054
H15 -0.506 -0.975 1.982
H16 0.993 -2.982 1.712
H17 -0.637 -3.468 1.300
H18 -0.308 0.909 -2.174
H19 -0.936 2.355 -1.393
H20 1.212 2.589 -0.119
H21 1.828 1.136 -0.925

CC(C)(O)O:

Relaxed:
atom x y z
C1 -0.575 0.049 -1.255
C2 0.098 -0.247 0.069
C3 0.175 0.965 0.972
O4 -0.614 -1.225 0.799
O5 1.384 -0.731 -0.253
H6 -0.028 0.817 -1.795
H7 -1.595 0.382 -1.083
H8 -0.591 -0.854 -1.865
H9 -0.822 1.339 1.193
H10 0.654 0.691 1.911
H11 0.755 1.748 0.489
H12 -0.673 -2.007 0.245
H13 1.830 -0.927 0.576

24.1 kcal/mol higher:
atom x y z
C1 -0.666 0.049 -1.286
C2 0.161 -0.296 0.087
C3 0.133 1.020 1.013
O4 -0.612 -1.244 0.797
O5 1.460 -0.736 -0.266
H6 0.073 0.761 -1.786
H7 -1.587 0.371 -1.141
H8 -0.595 -0.851 -1.883
H9 -0.804 1.405 1.233
H10 0.704 0.678 1.941
H11 0.788 1.682 0.448
H12 -0.676 -1.997 0.199
H13 1.798 -0.868 0.580